**Bond dissociation enthalpy by substituent, calculated (gas phase, 298.15 K, ±2 kJ/mol)**

{"substituent": "methylsulfonyl", "molecule": "CC(C)CS(C)(=O)=O", "product": "[CH2]C(C)CS(C)(=O)=O + [H]", "bond_dissociation_enthalpy_kj_per_mol": 427.1}
{"substituent": "vinyl", "molecule": "C=CCC(C)C", "product": "[CH2]C(C)CC=C + [H]", "bond_dissociation_enthalpy_kj_per_mol": 425.8}
{"substituent": "isopropyl", "molecule": "CC(C)CC(C)C", "product": "[CH2]C(C)CC(C)C + [H]", "bond_dissociation_enthalpy_kj_per_mol": 425.8}
{"substituent": "dimethylamino", "molecule": "CC(C)CN(C)C", "product": "[CH2]C(C)CN(C)C + [H]", "bond_dissociation_enthalpy_kj_per_mol": 425.1}
{"substituent": "acetyl", "molecule": "CC(=O)CC(C)C", "product": "[CH2]C(C)CC(C)=O + [H]", "bond_dissociation_enthalpy_kj_per_mol": 425.7}
{"substituent": "acetoxy", "molecule": "CC(=O)OCC(C)C", "product": "[CH2]C(C)COC(C)=O + [H]", "bond_dissociation_enthalpy_kj_per_mol": 426.3}
{"substituent": "methyl", "molecule": "CCC(C)C", "product": "[CH2]C(C)CC + [H]", "bond_dissociation_enthalpy_kj_per_mol": 425.4}
{"substituent": "nitro", "molecule": "CC(C)C[N+](=O)[O-]", "product": "[CH2]C(C)C[N+](=O)[O-] + [H]", "bond_dissociation_enthalpy_kj_per_mol": 427.4}
{"substituent": "formyl", "molecule": "CC(C)CC=O", "product": "[CH2]C(C)CC=O + [H]", "bond_dissociation_enthalpy_kj_per_mol": 425.9}
{"substituent": "methoxy", "molecule": "COCC(C)C", "product": "[CH2]C(C)COC + [H]", "bond_dissociation_enthalpy_kj_per_mol": 425.7}
{"substituent": "methylthio", "molecule": "CSCC(C)C", "product": "[CH2]C(C)CSC + [H]", "bond_dissociation_enthalpy_kj_per_mol": 426.1}
{"substituent": "chloro", "molecule": "CC(C)CCl", "product": "[CH2]C(C)CCl + [H]", "bond_dissociation_enthalpy_kj_per_mol": 426.5}
{"substituent": "hydroxy", "molecule": "CC(C)CO", "product": "[CH2]C(C)CO + [H]", "bond_dissociation_enthalpy_kj_per_mol": 424.8}
{"substituent": "benzyl", "molecule": "CC(C)CCc1ccccc1", "product": "[CH2]C(C)CCc1ccccc1 + [H]", "bond_dissociation_enthalpy_kj_per_mol": 424.7}
{"substituent": "carbamoyl", "molecule": "CC(C)CC(N)=O", "product": "[CH2]C(C)CC(N)=O + [H]", "bond_dissociation_enthalpy_kj_per_mol": 426.5}
{"substituent": "methoxycarbonyl", "molecule": "COC(=O)CC(C)C", "product": "[CH2]C(C)CC(=O)OC + [H]", "bond_dissociation_enthalpy_kj_per_mol": 426.2}
{"substituent": "carboxy", "molecule": "CC(C)CC(=O)O", "product": "[CH2]C(C)CC(=O)O + [H]", "bond_dissociation_enthalpy_kj_per_mol": 427.0}
{"substituent": "amino", "molecule": "CC(C)CN", "product": "[CH2]C(C)CN + [H]", "bond_dissociation_enthalpy_kj_per_mol": 424.9}
{"substituent": "cyclopropyl", "molecule": "CC(C)CC1CC1", "product": "[CH2]C(C)CC1CC1 + [H]", "bond_dissociation_enthalpy_kj_per_mol": 426.0}
{"substituent": "ethynyl", "molecule": "C#CCC(C)C", "product": "C#CCC([CH2])C + [H]", "bond_dissociation_enthalpy_kj_per_mol": 426.4}
{"substituent": "aminomethyl", "molecule": "CC(C)CCN", "product": "[CH2]C(C)CCN + [H]", "bond_dissociation_enthalpy_kj_per_mol": 425.5}
{"substituent": "phenyl", "molecule": "CC(C)Cc1ccccc1", "product": "[CH2]C(C)Cc1ccccc1 + [H]", "bond_dissociation_enthalpy_kj_per_mol": 425.9}
{"substituent": "cyano", "molecule": "CC(C)CC#N", "product": "[CH2]C(C)CC#N + [H]", "bond_dissociation_enthalpy_kj_per_mol": 427.5}
{"substituent": "bromo", "molecule": "CC(C)CBr", "product": "[CH2]C(C)CBr + [H]", "bond_dissociation_enthalpy_kj_per_mol": 426.1}
{"substituent": "hydroxymethyl", "molecule": "CC(C)CCO", "product": "[CH2]C(C)CCO + [H]", "bond_dissociation_enthalpy_kj_per_mol": 423.7}
{"substituent": "fluoro", "molecule": "CC(C)CF", "product": "[CH2]C(C)CF + [H]", "bond_dissociation_enthalpy_kj_per_mol": 425.5}
{"substituent": "trifluoromethyl", "molecule": "CC(C)CC(F)(F)F", "product": "[CH2]C(C)CC(F)(F)F + [H]", "bond_dissociation_enthalpy_kj_per_mol": 427.3}
{"substituent": "acetamido", "molecule": "CC(=O)NCC(C)C", "product": "[CH2]C(C)CNC(C)=O + [H]", "bond_dissociation_enthalpy_kj_per_mol": 425.7}
{"substituent": "tert-butyl", "molecule": "CC(C)CC(C)(C)C", "product": "[CH2]C(C)CC(C)(C)C + [H]", "bond_dissociation_enthalpy_kj_per_mol": 422.9}
{"substituent": "mercapto", "molecule": "CC(C)CS", "product": "[CH2]C(C)CS + [H]", "bond_dissociation_enthalpy_kj_per_mol": 426.5}
{"substituent": "H", "molecule": "CC(C)C", "product": "[CH2]C(C)C + [H]", "bond_dissociation_enthalpy_kj_per_mol": 425.8}

{"substituent": "chloro", "molecule": "COC(=O)CC(C)CCl", "product": "COC(=O)C[CH]CCl + [CH3]", "bond_dissociation_enthalpy_kj_per_mol": 372.2}
{"substituent": "carboxy", "molecule": "COC(=O)CC(C)CC(=O)O", "product": "COC(=O)C[CH]CC(=O)O + [CH3]", "bond_dissociation_enthalpy_kj_per_mol": 374.8}
{"substituent": "ethynyl", "molecule": "C#CCC(C)CC(=O)OC", "product": "C#CC[CH]CC(=O)OC + [CH3]", "bond_dissociation_enthalpy_kj_per_mol": 379.2}
{"substituent": "hydroxy", "molecule": "COC(=O)CC(C)CO", "product": "COC(=O)C[CH]CO + [CH3]", "bond_dissociation_enthalpy_kj_per_mol": 371.6}
{"substituent": "mercapto", "molecule": "COC(=O)CC(C)CS", "product": "COC(=O)C[CH]CS + [CH3]", "bond_dissociation_enthalpy_kj_per_mol": 369.0}
{"substituent": "cyclopropyl", "molecule": "COC(=O)CC(C)CC1CC1", "product": "COC(=O)C[CH]CC1CC1 + [CH3]", "bond_dissociation_enthalpy_kj_per_mol": 372.3}
{"substituent": "dimethylamino", "molecule": "COC(=O)CC(C)CN(C)C", "product": "COC(=O)C[CH]CN(C)C + [CH3]", "bond_dissociation_enthalpy_kj_per_mol": 376.0}
{"substituent": "fluoro", "molecule": "COC(=O)CC(C)CF", "product": "COC(=O)C[CH]CF + [CH3]", "bond_dissociation_enthalpy_kj_per_mol": 377.3}
{"substituent": "aminomethyl", "molecule": "COC(=O)CC(C)CCN", "product": "COC(=O)C[CH]CCN + [CH3]", "bond_dissociation_enthalpy_kj_per_mol": 369.3}
{"substituent": "acetyl", "molecule": "COC(=O)CC(C)CC(C)=O", "product": "COC(=O)C[CH]CC(C)=O + [CH3]", "bond_dissociation_enthalpy_kj_per_mol": 374.7}
{"substituent": "cyano", "molecule": "COC(=O)CC(C)CC#N", "product": "COC(=O)C[CH]CC#N + [CH3]", "bond_dissociation_enthalpy_kj_per_mol": 380.8}
{"substituent": "methoxy", "molecule": "COCC(C)CC(=O)OC", "product": "COC[CH]CC(=O)OC + [CH3]", "bond_dissociation_enthalpy_kj_per_mol": 376.9}
{"substituent": "methylthio", "molecule": "COC(=O)CC(C)CSC", "product": "COC(=O)C[CH]CSC + [CH3]", "bond_dissociation_enthalpy_kj_per_mol": 366.0}
{"substituent": "isopropyl", "molecule": "COC(=O)CC(C)CC(C)C", "product": "COC(=O)C[CH]CC(C)C + [CH3]", "bond_dissociation_enthalpy_kj_per_mol": 370.0}
{"substituent": "vinyl", "molecule": "C=CCC(C)CC(=O)OC", "product": "C=CC[CH]CC(=O)OC + [CH3]", "bond_dissociation_enthalpy_kj_per_mol": 374.7}
{"substituent": "methylsulfonyl", "molecule": "COC(=O)CC(C)CS(C)(=O)=O", "product": "COC(=O)C[CH]CS(C)(=O)=O + [CH3]", "bond_dissociation_enthalpy_kj_per_mol": 362.4}
{"substituent": "bromo", "molecule": "COC(=O)CC(C)CBr", "product": "COC(=O)C[CH]CBr + [CH3]", "bond_dissociation_enthalpy_kj_per_mol": 364.3}
{"substituent": "phenyl", "molecule": "COC(=O)CC(C)Cc1ccccc1", "product": "COC(=O)C[CH]Cc1ccccc1 + [CH3]", "bond_dissociation_enthalpy_kj_per_mol": 374.4}
{"substituent": "benzyl", "molecule": "COC(=O)CC(C)CCc1ccccc1", "product": "COC(=O)C[CH]CCc1ccccc1 + [CH3]", "bond_dissociation_enthalpy_kj_per_mol": 372.3}
{"substituent": "trifluoromethyl", "molecule": "COC(=O)CC(C)CC(F)(F)F", "product": "COC(=O)C[CH]CC(F)(F)F + [CH3]", "bond_dissociation_enthalpy_kj_per_mol": 371.7}
{"substituent": "methoxycarbonyl", "molecule": "COC(=O)CC(C)CC(=O)OC", "product": "COC(=O)C[CH]CC(=O)OC + [CH3]", "bond_dissociation_enthalpy_kj_per_mol": 373.9}
{"substituent": "tert-butyl", "molecule": "COC(=O)CC(C)CC(C)(C)C", "product": "COC(=O)C[CH]CC(C)(C)C + [CH3]", "bond_dissociation_enthalpy_kj_per_mol": 362.1}
{"substituent": "acetamido", "molecule": "COC(=O)CC(C)CNC(C)=O", "product": "COC(=O)C[CH]CNC(C)=O + [CH3]", "bond_dissociation_enthalpy_kj_per_mol": 376.4}
{"substituent": "H", "molecule": "COC(=O)CC(C)C", "product": "C[CH]CC(=O)OC + [CH3]", "bond_dissociation_enthalpy_kj_per_mol": 372.0}
{"substituent": "methyl", "molecule": "CCC(C)CC(=O)OC", "product": "CC[CH]CC(=O)OC + [CH3]", "bond_dissociation_enthalpy_kj_per_mol": 369.9}
{"substituent": "acetoxy", "molecule": "COC(=O)CC(C)COC(C)=O", "product": "COC(=O)C[CH]COC(C)=O + [CH3]", "bond_dissociation_enthalpy_kj_per_mol": 380.5}
{"substituent": "ethyl", "molecule": "CCCC(C)CC(=O)OC", "product": "CCC[CH]CC(=O)OC + [CH3]", "bond_dissociation_enthalpy_kj_per_mol": 372.1}
{"substituent": "formyl", "molecule": "COC(=O)CC(C)CC=O", "product": "COC(=O)C[CH]CC=O + [CH3]", "bond_dissociation_enthalpy_kj_per_mol": 372.0}
{"substituent": "carbamoyl", "molecule": "COC(=O)CC(C)CC(N)=O", "product": "COC(=O)C[CH]CC(N)=O + [CH3]", "bond_dissociation_enthalpy_kj_per_mol": 373.7}
{"substituent": "hydroxymethyl", "molecule": "COC(=O)CC(C)CCO", "product": "COC(=O)C[CH]CCO + [CH3]", "bond_dissociation_enthalpy_kj_per_mol": 370.1}
{"substituent": "amino", "molecule": "COC(=O)CC(C)CN", "product": "COC(=O)C[CH]CN + [CH3]", "bond_dissociation_enthalpy_kj_per_mol": 376.9}
{"substituent": "nitro", "molecule": "COC(=O)CC(C)C[N+](=O)[O-]", "product": "COC(=O)C[CH]C[N+](=O)[O-] + [CH3]", "bond_dissociation_enthalpy_kj_per_mol": 376.4}